Calculated positions (Å), relaxed molecules. Atoms in no particular order

19
C7H9FO2
C 1.289 2.693 0.010
C -1.235 -1.210 -1.022
H -0.271 1.322 -1.329
O 0.874 3.247 -0.968
C 2.237 3.258 1.018
F -1.058 -4.574 -0.063
H 0.088 -0.944 0.721
H -1.563 -0.689 -1.913
H -0.604 -2.918 0.977
H -2.411 -2.867 -1.521
C 0.064 0.761 -0.470
O 0.943 1.418 0.358
H 2.500 4.271 0.736
C -1.421 -3.302 0.372
C -0.312 -0.485 -0.172
H 1.772 3.249 2.001
C -1.722 -2.442 -0.804
H 3.129 2.637 1.068
H -2.302 -3.427 1.003

Bonds of each atom but hydrogen, with their lengths:
C1: O4 1.198, C5 1.495, O12 1.366
C2: H8 1.083, C15 1.449, C17 1.343
O4: C1 1.198
C5: C1 1.495, H13 1.084, H16 1.087, H18 1.088
F6: C14 1.392
C11: H3 1.079, O12 1.375, C15 1.335
O12: C1 1.366, C11 1.375
C14: F6 1.392, H9 1.087, C17 1.488, H19 1.091
C15: C2 1.449, H7 1.081, C11 1.335
C17: C2 1.343, H10 1.081, C14 1.488

Double bonds: C1=O4, C2=C17, C11=C15

SMILES: CC(=O)O/C=C/C=C\CF

Atoms in the order of the SMILES: C5, C1, O4, O12, C11, C15, C2, C17, C14, F6


22
C7H11NO2S
C -0.408 -2.752 -1.706
H 1.888 1.079 -0.849
C -1.988 0.373 -1.090
S 0.856 0.948 1.657
H 0.062 1.145 3.789
C 0.479 -1.977 -1.452
C 1.035 0.425 -1.037
C 1.544 -1.023 -1.145
C -0.440 0.934 2.847
H -0.902 -0.046 2.862
H 0.580 0.735 -1.974
H -2.663 1.219 -1.209
H -1.181 -3.445 -1.929
C 0.050 0.609 0.089
H -1.161 1.707 2.605
H 2.024 -1.304 -0.209
N -1.213 0.593 0.117
H -1.402 0.237 -1.997
H -2.597 -0.516 -0.937
O 1.745 -0.149 1.927
O 1.395 2.275 1.570
H 2.298 -1.066 -1.930

Bonds of each atom but hydrogen, with their lengths:
C1: C6 1.205, H13 1.062
C3: H12 1.089, N17 1.451, H18 1.088, H19 1.088
S4: C9 1.760, C14 1.795, O20 1.438, O21 1.435
C6: C1 1.205, C8 1.462
C7: H2 1.091, C8 1.539, H11 1.087, C14 1.507
C8: C6 1.462, C7 1.539, H16 1.089, H22 1.089
C9: S4 1.760, H5 1.088, H10 1.084, H15 1.084
C14: S4 1.795, C7 1.507, N17 1.263
N17: C3 1.451, C14 1.263
O20: S4 1.438
O21: S4 1.435

Double bonds: S4=O20, S4=O21, C14=N17
Triple bond: C1#C6

SMILES: C#CCC/C(=N\C)S(C)(=O)=O

Atoms in the order of the SMILES: C1, C6, C8, C7, C14, N17, C3, S4, C9, O20, O21


28
C11H11NO5
H 0.180 1.291 0.839
C 1.056 0.727 1.113
C 1.036 -0.675 1.034
O -3.387 -1.374 -2.118
C -3.119 -0.274 -2.523
H -3.672 -0.256 -0.112
C -0.120 -1.451 0.597
H 2.225 2.471 1.595
H 4.230 -1.261 2.098
C -2.973 0.553 -0.311
C 3.337 -0.724 1.820
H -2.005 0.557 -4.126
O 5.496 0.695 2.631
O 4.478 2.589 2.375
H -2.097 -1.736 -0.095
C -1.337 -1.036 0.226
H 2.193 -2.458 1.337
O -2.896 0.791 -1.707
C 2.194 -1.379 1.393
O -1.713 0.276 0.224
C -2.990 0.129 -3.957
H -3.294 1.491 0.126
C 3.318 0.660 1.883
N 4.520 1.368 2.329
H 0.014 -2.524 0.565
C 2.195 1.395 1.534
H -3.727 0.895 -4.185
H -3.141 -0.738 -4.590

Bonds of each atom but hydrogen, with their lengths:
C2: H1 1.077, C3 1.404, C26 1.386
C3: C2 1.404, C7 1.459, C19 1.402
O4: C5 1.202
C5: O4 1.202, O18 1.360, C21 1.495
C7: C3 1.459, C16 1.338, H25 1.082
C10: H6 1.088, O18 1.418, O20 1.397, H22 1.083
C11: H9 1.078, C19 1.385, C23 1.386
O13: N24 1.223
O14: N24 1.223
C16: C7 1.338, H15 1.082, O20 1.365
O18: C5 1.360, C10 1.418
C19: C3 1.402, C11 1.385, H17 1.080
O20: C10 1.397, C16 1.365
C21: C5 1.495, H12 1.087, H27 1.087, H28 1.084
C23: C11 1.386, N24 1.465, C26 1.387
N24: O13 1.223, O14 1.223, C23 1.465
C26: C2 1.386, H8 1.078, C23 1.387

Double bonds: O4=C5, C7=C16, O14=N24
Aromatic bonds: C2:C3, C2:C26, C3:C19, C11:C19, C11:C23, C23:C26

SMILES: CC(=O)OCO/C=C\c1ccc([N+](=O)[O-])cc1

Atoms in the order of the SMILES: C21, C5, O4, O18, C10, O20, C16, C7, C3, C2, C26, C23, N24, O14, O13, C11, C19


31
C13H13N2O2P
C -3.211 0.699 -1.901
H 0.893 2.417 0.108
H -1.721 2.603 0.447
H 1.905 -2.063 -1.922
H 1.203 -1.243 3.420
C -0.903 -2.637 -2.705
H -0.862 -1.895 -3.501
O 3.963 1.458 3.605
H -1.923 -3.003 -2.622
N -2.427 -0.381 -1.892
H -4.046 0.671 -2.589
C -1.110 0.641 -0.162
C -1.919 1.772 -0.218
C -1.383 -0.417 -1.052
C 0.089 -0.433 1.759
H 1.739 -0.722 -0.792
C 0.954 1.620 0.837
H -0.246 -3.474 -2.944
C 2.055 0.566 2.667
H -0.649 -1.221 1.759
H 1.147 -0.551 -2.461
C 1.260 -1.238 -1.620
C 1.991 1.611 1.759
O 3.178 -0.380 4.443
H -3.641 2.668 -1.156
C 1.119 -0.456 2.688
C -0.001 0.599 0.821
H 2.742 2.384 1.779
C -2.989 1.809 -1.100
N 3.149 0.547 3.646
P -0.357 -1.952 -1.101

Bonds of each atom but hydrogen, with their lengths:
C1: N10 1.335, H11 1.082, C29 1.387
C6: H7 1.089, H9 1.087, H18 1.091, P31 1.828
O8: N30 1.222
N10: C1 1.335, C14 1.340
C12: C13 1.392, C14 1.409, C27 1.483
C13: H3 1.083, C12 1.392, C29 1.387
C14: N10 1.340, C12 1.409, P31 1.847
C15: H20 1.080, C26 1.387, C27 1.397
C17: H2 1.082, C23 1.388, C27 1.398
C19: C23 1.386, C26 1.386, N30 1.468
C22: H4 1.090, H16 1.087, H21 1.092, P31 1.842
C23: C17 1.388, C19 1.386, H28 1.078
O24: N30 1.223
C26: H5 1.078, C15 1.387, C19 1.386
C27: C12 1.483, C15 1.397, C17 1.398
C29: C1 1.387, C13 1.387, H25 1.080
N30: O8 1.222, C19 1.468, O24 1.223
P31: C6 1.828, C14 1.847, C22 1.842

Double bond: O8=N30
Aromatic bonds: C1:N10, C1:C29, N10:C14, C12:C13, C12:C14, C13:C29, C15:C26, C15:C27, C17:C23, C17:C27, C19:C23, C19:C26

SMILES: CP(C)c1ncccc1-c1ccc([N+](=O)[O-])cc1

Atoms in the order of the SMILES: C22, P31, C6, C14, N10, C1, C29, C13, C12, C27, C15, C26, C19, N30, O8, O24, C23, C17


16
C7H7BrO
H 2.786 1.379 -0.683
C 0.514 0.866 -1.912
H -3.138 -1.272 0.012
C -0.162 -0.162 0.277
C -0.291 -0.659 1.545
Br 2.782 0.570 1.672
H 1.347 1.367 -2.399
H -0.358 1.517 -1.945
C -2.175 -1.027 0.421
C -1.600 -1.219 1.632
O -1.323 -0.389 -0.417
H -2.047 -1.699 2.484
C 0.866 0.522 -0.488
H 0.267 -0.034 -2.474
C 2.082 0.871 -0.045
H 0.451 -0.631 2.318

Bonds of each atom but hydrogen, with their lengths:
C2: H7 1.087, H8 1.089, C13 1.507, H14 1.089
C4: C5 1.368, O11 1.372, C13 1.453
C5: C4 1.368, C10 1.426, H16 1.072
Br6: C15 1.878
C9: H3 1.075, C10 1.354, O11 1.355
C10: C5 1.426, C9 1.354, H12 1.075
O11: C4 1.372, C9 1.355
C13: C2 1.507, C4 1.453, C15 1.340
C15: H1 1.077, Br6 1.878, C13 1.340

Double bond: C13=C15
Aromatic bonds: C4:C5, C4:O11, C5:C10, C9:C10, C9:O11

SMILES: C/C(=C/Br)c1ccco1

Atoms in the order of the SMILES: C2, C13, C15, Br6, C4, C5, C10, C9, O11


21
C9H9NO2
N -1.082 2.477 -2.011
O -0.552 3.539 -2.309
H 1.687 2.288 -1.217
O -2.156 2.094 -2.453
C 1.041 -0.891 0.156
H 2.564 -2.103 1.047
H 1.206 1.688 0.379
H -2.281 -1.207 0.733
C -0.879 0.423 -0.806
C 1.505 -1.897 0.994
H 0.976 -3.421 2.411
H -1.454 -2.974 2.242
C -0.343 1.623 -1.057
H 1.740 -0.339 -0.456
H 0.666 3.277 -0.192
C 0.879 2.253 -0.488
C -0.328 -0.617 0.068
H -1.830 0.212 -1.277
C -1.218 -1.395 0.815
C 0.613 -2.642 1.757
C -0.752 -2.391 1.663

Bonds of each atom but hydrogen, with their lengths:
N1: O2 1.224, O4 1.223, C13 1.478
O2: N1 1.224
O4: N1 1.223
C5: C10 1.389, H14 1.081, C17 1.399
C9: C13 1.338, C17 1.466, H18 1.082
C10: C5 1.389, H6 1.080, C20 1.390
C13: N1 1.478, C9 1.338, C16 1.488
C16: H3 1.089, H7 1.085, C13 1.488, H15 1.087
C17: C5 1.399, C9 1.466, C19 1.398
C19: H8 1.083, C17 1.398, C21 1.389
C20: C10 1.390, H11 1.080, C21 1.391
C21: H12 1.081, C19 1.389, C20 1.391

Double bonds: N1=O4, C9=C13
Aromatic bonds: C5:C10, C5:C17, C10:C20, C17:C19, C19:C21, C20:C21

SMILES: C/C(=C\c1ccccc1)[N+](=O)[O-]

Atoms in the order of the SMILES: C16, C13, C9, C17, C19, C21, C20, C10, C5, N1, O4, O2